Calculated heats of reaction (gas phase, 298.15 K, machine-learned potential, ±1 kcal/mol):

reaction,ΔH (kcal/mol)
OCCc1ccncc1CNC1CCCCC1 → C=Cc1ccncc1CNC1CCCCC1 + O,8.4
OCCc1ccncc1CNC1CCCCC1 + O[N+](=O)[O-] → O=[N+]([O-])c1cc(CCO)c(CNC2CCCCC2)cn1 + O,-28.5